# Conformers (calculated, gas phase, atoms numbered as in the SMILES, hydrogens last, machine-learned potential, ±0.1 kcal/mol)

## CCO[C@@H]1CC[C@@H](/C=C\c2ccccc2)N1

| conformer | shape | energy above the lowest (kcal/mol) |
| --- | --- | --- |
| 1 | C1-C2-O3-C4 174°; C2-O3-C4-C5 -180°; C6-C7-C8-C9 -111°; C8-C9-C10-C11 40° | 0.00 |
| 2 | C1-C2-O3-C4 175°; C2-O3-C4-C5 -176°; C6-C7-C8-C9 -134°; C8-C9-C10-C11 -41° | 0.32 |
| 3 | C1-C2-O3-C4 -178°; C2-O3-C4-C5 -80°; C6-C7-C8-C9 -132°; C8-C9-C10-C11 142° | 0.75 |
| 4 | C1-C2-O3-C4 -177°; C2-O3-C4-C5 -79°; C6-C7-C8-C9 -132°; C8-C9-C10-C11 -39° | 0.77 |

## CCO[C@@H]1CC[C@H](/C=C\c2ccccc2)N1

| conformer | shape | energy above the lowest (kcal/mol) |
| --- | --- | --- |
| 1 | C1-C2-O3-C4 178°; C2-O3-C4-C5 179°; C6-C7-C8-C9 112°; C8-C9-C10-C11 -42° | 0.00 |
| 2 | C1-C2-O3-C4 -177°; C2-O3-C4-C5 -85°; C6-C7-C8-C9 145°; C8-C9-C10-C11 35° | 0.38 |
| 3 | C1-C2-O3-C4 174°; C2-O3-C4-C5 -177°; C6-C7-C8-C9 115°; C8-C9-C10-C11 -43° | 0.49 |
| 4 | C1-C2-O3-C4 174°; C2-O3-C4-C5 60°; C6-C7-C8-C9 112°; C8-C9-C10-C11 -41° | 1.59 |
| 5 | C1-C2-O3-C4 -180°; C2-O3-C4-C5 -176°; C6-C7-C8-C9 104°; C8-C9-C10-C11 -37° | 1.97 |

## Cc1ccc([C@@H](CN)Cc2ccc(F)cc2)cc1

| conformer | shape | energy above the lowest (kcal/mol) |
| --- | --- | --- |
| 1 | C4-C5-C6-C7 -38°; C5-C6-C7-N8 -174°; C6-C7-N8-H27 -177°; C5-C6-C9-C10 -66°; C6-C9-C10-C11 89° | 0.00 |
| 2 | C4-C5-C6-C7 126°; C5-C6-C7-N8 -170°; C6-C7-N8-H27 -170°; C5-C6-C9-C10 65°; C6-C9-C10-C11 88° | 0.10 |
| 3 | C4-C5-C6-C7 121°; C5-C6-C7-N8 -59°; C6-C7-N8-H27 53°; C5-C6-C9-C10 170°; C6-C9-C10-C11 105° | 0.47 |
| 4 | C4-C5-C6-C7 102°; C5-C6-C7-N8 64°; C6-C7-N8-H27 -75°; C5-C6-C9-C10 66°; C6-C9-C10-C11 85° | 0.69 |
| 5 | C4-C5-C6-C7 92°; C5-C6-C7-N8 62°; C6-C7-N8-H27 -71°; C5-C6-C9-C10 54°; C6-C9-C10-C11 -122° | 0.94 |

## C=C[C@@H](O)NC(=O)c1ccccc1

| conformer | shape | energy above the lowest (kcal/mol) |
| --- | --- | --- |
| 1 | C1-C2-C3-O4 0°; C2-C3-O4-H18 -174°; C2-C3-N5-C6 176°; C3-N5-C6-O7 -5°; N5-C6-C8-C9 20°; hydrogen bond O4-H···O7 2.20 Å | 0.00 |
| 2 | C1-C2-C3-O4 -149°; C2-C3-O4-H18 -172°; C2-C3-N5-C6 177°; C3-N5-C6-O7 -6°; N5-C6-C8-C9 -161°; hydrogen bond O4-H···O7 2.24 Å | 0.69 |
| 3 | C1-C2-C3-O4 133°; C2-C3-O4-H18 -178°; C2-C3-N5-C6 -178°; C3-N5-C6-O7 -2°; N5-C6-C8-C9 -159°; hydrogen bond O4-H···O7 2.12 Å | 0.98 |

## CC(=O)Nc1cnsc1/N=N/C[C@@H](C)c1ccccc1C(C)(C)C

| conformer | shape | energy above the lowest (kcal/mol) |
| --- | --- | --- |
| 1 | C1-C2-N4-C5 -178°; C2-N4-C5-C6 -6°; S8-C9-N10-N11 -11°; N10-N11-C12-C13 89°; N11-C12-C13-C14 169° | 0.00 |
| 2 | C1-C2-N4-C5 180°; C2-N4-C5-C6 1°; S8-C9-N10-N11 178°; N10-N11-C12-C13 114°; N11-C12-C13-C14 178°; hydrogen bond N4-H···N11 2.05 Å | 1.27 |
| 3 | C1-C2-N4-C5 -178°; C2-N4-C5-C6 -2°; S8-C9-N10-N11 1°; N10-N11-C12-C13 -116°; N11-C12-C13-C14 67° | 2.46 |
| 4 | C1-C2-N4-C5 -179°; C2-N4-C5-C6 1°; S8-C9-N10-N11 1°; N10-N11-C12-C13 -118°; N11-C12-C13-C14 -62° | 3.00 |
| 5 | C1-C2-N4-C5 -178°; C2-N4-C5-C6 2°; S8-C9-N10-N11 178°; N10-N11-C12-C13 -113°; N11-C12-C13-C14 -70°; hydrogen bond N4-H···N11 2.01 Å | 6.38 |

## CC(=O)Nc1cnsc1/N=N\C[C@@H](C)c1ccccc1C(C)(C)C

| conformer | shape | energy above the lowest (kcal/mol) |
| --- | --- | --- |
| 1 | C1-C2-N4-C5 -178°; C2-N4-C5-C6 -1°; S8-C9-N10-N11 -1°; N10-N11-C12-C13 -178°; N11-C12-C13-C14 67° | 0.00 |
| 2 | C1-C2-N4-C5 -178°; C2-N4-C5-C6 -3°; S8-C9-N10-N11 7°; N10-N11-C12-C13 -111°; N11-C12-C13-C14 -55° | 2.08 |
| 3 | C1-C2-N4-C5 -171°; C2-N4-C5-C6 19°; S8-C9-N10-N11 -75°; N10-N11-C12-C13 -123°; N11-C12-C13-C14 -72° | 3.03 |
| 4 | C1-C2-N4-C5 176°; C2-N4-C5-C6 -5°; S8-C9-N10-N11 103°; N10-N11-C12-C13 -121°; N11-C12-C13-C14 67° | 5.71 |